# Computed conformers (gas phase, atoms numbered as in the SMILES, hydrogens last, machine-learned potential, ±0.4 kJ/mol)

## C#CC/C=C\C(=C)c1ccc(C#N)cc1

{"conformer": "1", "shape": "C2-C3-C4-C5 -104°; C4-C5-C6-C7 47°; C5-C6-C8-C9 32°", "delta_e_kj_per_mol": 0.0}
{"conformer": "2", "shape": "C2-C3-C4-C5 -116°; C4-C5-C6-C7 -153°; C5-C6-C8-C9 -140°", "delta_e_kj_per_mol": 0.8}
{"conformer": "3", "shape": "C2-C3-C4-C5 -135°; C4-C5-C6-C7 -49°; C5-C6-C8-C9 -32°", "delta_e_kj_per_mol": 1.6}
{"conformer": "4", "shape": "C2-C3-C4-C5 -138°; C4-C5-C6-C7 150°; C5-C6-C8-C9 139°", "delta_e_kj_per_mol": 3.5}

## CCC(C)(C)CC(F)(F)F

{"conformer": "1", "shape": "C1-C2-C3-C4 62°; C2-C3-C6-C7 -59°; C3-C6-C7-F8 -60°", "delta_e_kj_per_mol": 0.0}
{"conformer": "2", "shape": "C1-C2-C3-C4 60°; C2-C3-C6-C7 -173°; C3-C6-C7-F8 -57°", "delta_e_kj_per_mol": 1.7}
{"conformer": "3", "shape": "C1-C2-C3-C4 -60°; C2-C3-C6-C7 -180°; C3-C6-C7-F8 61°", "delta_e_kj_per_mol": 3.0}
{"conformer": "4", "shape": "C1-C2-C3-C4 -38°; C2-C3-C6-C7 -54°; C3-C6-C7-F8 69°", "delta_e_kj_per_mol": 8.9}

## N[C@H](Cl)NS(=O)(=O)c1snc(S(N)(=O)=O)c1F

{"conformer": "1", "shape": "H18-N1-C2-Cl3 56°; N1-C2-N4-S5 -75°; C2-N4-S5-O6 -176°; N4-S5-C8-S9 -131°; N10-C11-S12-N13 -8°", "delta_e_kj_per_mol": 0.0}
{"conformer": "2", "shape": "H18-N1-C2-Cl3 51°; N1-C2-N4-S5 -160°; C2-N4-S5-O6 19°; N4-S5-C8-S9 -82°; N10-C11-S12-N13 3°", "delta_e_kj_per_mol": 6.1}
{"conformer": "3", "shape": "H18-N1-C2-Cl3 53°; N1-C2-N4-S5 -80°; C2-N4-S5-O6 -178°; N4-S5-C8-S9 95°; N10-C11-S12-N13 120°", "delta_e_kj_per_mol": 7.3}
{"conformer": "4", "shape": "H18-N1-C2-Cl3 -70°; N1-C2-N4-S5 -161°; C2-N4-S5-O6 19°; N4-S5-C8-S9 -82°; N10-C11-S12-N13 -124°", "delta_e_kj_per_mol": 10.3}

## C[C@H](Cl)[C@H]1CCOC[C@@H](S(C)(=O)=O)C1

{"conformer": "1", "shape": "C1-C2-C4-C5 -74°; C8-C9-S10-C11 -167°", "delta_e_kj_per_mol": 0.0}
{"conformer": "2", "shape": "C1-C2-C4-C5 67°; C8-C9-S10-C11 -70°", "delta_e_kj_per_mol": 2.1}
{"conformer": "3", "shape": "C1-C2-C4-C5 66°; C8-C9-S10-C11 63°", "delta_e_kj_per_mol": 2.2}
{"conformer": "4", "shape": "C1-C2-C4-C5 -74°; C8-C9-S10-C11 75°", "delta_e_kj_per_mol": 3.3}
{"conformer": "5", "shape": "C1-C2-C4-C5 54°; C8-C9-S10-C11 -170°", "delta_e_kj_per_mol": 3.5}

## C[C@H](Cl)[C@@H]1CCOC[C@H](S(C)(=O)=O)C1

{"conformer": "1", "shape": "C1-C2-C4-C5 57°; C8-C9-S10-C11 -58°", "delta_e_kj_per_mol": 0.0}
{"conformer": "2", "shape": "C1-C2-C4-C5 -51°; C8-C9-S10-C11 -59°", "delta_e_kj_per_mol": 5.4}
{"conformer": "3", "shape": "C1-C2-C4-C5 -50°; C8-C9-S10-C11 168°", "delta_e_kj_per_mol": 6.2}
{"conformer": "4", "shape": "C1-C2-C4-C5 55°; C8-C9-S10-C11 173°", "delta_e_kj_per_mol": 6.9}
{"conformer": "5", "shape": "C1-C2-C4-C5 -164°; C8-C9-S10-C11 169°", "delta_e_kj_per_mol": 8.9}

## N=C(CCC(=O)O)c1ccc(F)cc1

{"conformer": "1", "shape": "N1-C2-C3-C4 0°; C2-C3-C4-C5 70°; C3-C4-C5-O6 24°; C4-C5-O7-H20 -178°; N1-C2-C8-C9 -148°", "delta_e_kj_per_mol": 0.0}
{"conformer": "2", "shape": "N1-C2-C3-C4 -11°; C2-C3-C4-C5 -67°; C3-C4-C5-O6 -18°; C4-C5-O7-H20 178°; N1-C2-C8-C9 -152°", "delta_e_kj_per_mol": 0.3}
{"conformer": "3", "shape": "N1-C2-C3-C4 -99°; C2-C3-C4-C5 73°; C3-C4-C5-O6 17°; C4-C5-O7-H20 -178°; N1-C2-C8-C9 2°", "delta_e_kj_per_mol": 2.6}
{"conformer": "4", "shape": "N1-C2-C3-C4 -102°; C2-C3-C4-C5 72°; C3-C4-C5-O6 17°; C4-C5-O7-H20 -178°; N1-C2-C8-C9 -174°", "delta_e_kj_per_mol": 2.7}
{"conformer": "5", "shape": "N1-C2-C3-C4 107°; C2-C3-C4-C5 173°; C3-C4-C5-O6 -9°; C4-C5-O7-H20 179°; N1-C2-C8-C9 168°", "delta_e_kj_per_mol": 3.8}